## Conformers (computed, gas phase, atoms numbered as in the SMILES, hydrogens last, ±0.4 kJ/mol)

### C#C[C@@]1(OC)C[C@H](C)[C@@](Br)(B(O)O)N1

conformer: shape, relative energy (kJ/mol)
1: C2-C3-O4-C5 59°; C7-C9-B11-O12 85°; C9-B11-O12-H25 5°; C9-B11-O13-H26 -11°, 0.00
2: C2-C3-O4-C5 -61°; C7-C9-B11-O12 -154°; C9-B11-O12-H25 14°; C9-B11-O13-H26 178°, 0.96
3: C2-C3-O4-C5 59°; C7-C9-B11-O12 -154°; C9-B11-O12-H25 13°; C9-B11-O13-H26 178°, 1.33
4: C2-C3-O4-C5 179°; C7-C9-B11-O12 82°; C9-B11-O12-H25 4°; C9-B11-O13-H26 -10°, 8.38
5: C2-C3-O4-C5 -63°; C7-C9-B11-O12 -22°; C9-B11-O12-H25 -176°; C9-B11-O13-H26 176°, 10.01

### C#C[C@@]1(OC)C[C@H](C)[C@](Br)(B(O)O)N1

1: C2-C3-O4-C5 -61°; C7-C9-B11-O12 -96°; C9-B11-O12-H25 -2°; C9-B11-O13-H26 12°, 0.00
2: C2-C3-O4-C5 51°; C7-C9-B11-O12 29°; C9-B11-O12-H25 19°; C9-B11-O13-H26 -176°, 1.88
3: C2-C3-O4-C5 -179°; C7-C9-B11-O12 79°; C9-B11-O12-H25 13°; C9-B11-O13-H26 -2°, 15.24
4: C2-C3-O4-C5 -178°; C7-C9-B11-O12 61°; C9-B11-O12-H25 -178°; C9-B11-O13-H26 3°, 19.10

### C#CCCOC(=O)OCCC#N

1: C2-C3-C4-O5 -179°; C3-C4-O5-C6 179°; C4-O5-C6-O7 1°; O5-C6-O8-C9 179°; C6-O8-C9-C10 80°, 0.00
2: C2-C3-C4-O5 178°; C3-C4-O5-C6 179°; C4-O5-C6-O7 0°; O5-C6-O8-C9 -180°; C6-O8-C9-C10 -78°, 0.53
3: C2-C3-C4-O5 59°; C3-C4-O5-C6 78°; C4-O5-C6-O7 2°; O5-C6-O8-C9 -180°; C6-O8-C9-C10 -80°, 0.57
4: C2-C3-C4-O5 61°; C3-C4-O5-C6 79°; C4-O5-C6-O7 1°; O5-C6-O8-C9 180°; C6-O8-C9-C10 80°, 0.95
5: C2-C3-C4-O5 -175°; C3-C4-O5-C6 -81°; C4-O5-C6-O7 -1°; O5-C6-O8-C9 179°; C6-O8-C9-C10 -180°, 1.07

### C=Cc1c(NO)c(OC)cc(N)c1OC[C@@H]1CCSC1

1: C1-C2-C3-C4 -147°; C3-C4-N5-O6 76°; C4-N5-O6-H25 -114°; C4-C7-O8-C9 178°; C10-C11-N12-H30 28°, 0.00
2: C1-C2-C3-C4 -30°; C3-C4-N5-O6 -68°; C4-N5-O6-H25 99°; C4-C7-O8-C9 -178°; C10-C11-N12-H30 158°, 0.75
3: C1-C2-C3-C4 -28°; C3-C4-N5-O6 -69°; C4-N5-O6-H25 100°; C4-C7-O8-C9 -178°; C10-C11-N12-H30 -28°, 1.46
4: C1-C2-C3-C4 33°; C3-C4-N5-O6 70°; C4-N5-O6-H25 -101°; C4-C7-O8-C9 178°; C10-C11-N12-H30 31°, 6.68
5: C1-C2-C3-C4 -32°; C3-C4-N5-O6 -68°; C4-N5-O6-H25 100°; C4-C7-O8-C9 -180°; C10-C11-N12-H30 -158°, 9.37

### C[C@@H](C[Si](C)(C)C)c1ccnnc1F

1: C1-C2-C3-Si4 -174°; C2-C3-Si4-C5 50°; C1-C2-C8-C9 -64°, 0.00
2: C1-C2-C3-Si4 78°; C2-C3-Si4-C5 72°; C1-C2-C8-C9 -14°, 3.01
3: C1-C2-C3-Si4 -63°; C2-C3-Si4-C5 82°; C1-C2-C8-C9 118°, 4.42
4: C1-C2-C3-Si4 -65°; C2-C3-Si4-C5 85°; C1-C2-C8-C9 -66°, 5.90
5: C1-C2-C3-Si4 -89°; C2-C3-Si4-C5 -67°; C1-C2-C8-C9 114°, 6.31

### O=CC/C=N\CC(F)(F)F

1: O1-C2-C3-C4 0°; C2-C3-C4-N5 -179°; C4-N5-C6-C7 -178°; N5-C6-C7-F8 -180°, 0.00
2: O1-C2-C3-C4 109°; C2-C3-C4-N5 -84°; C4-N5-C6-C7 180°; N5-C6-C7-F8 -62°, 1.30
3: O1-C2-C3-C4 -108°; C2-C3-C4-N5 82°; C4-N5-C6-C7 106°; N5-C6-C7-F8 178°, 2.13
4: O1-C2-C3-C4 -7°; C2-C3-C4-N5 137°; C4-N5-C6-C7 93°; N5-C6-C7-F8 57°, 2.22